## Calculated bond dissociation enthalpies (isolated molecules, 298.15 K, from a machine-learned potential, ±1.9 kJ/mol)

### NCCNCC=O

bond	radicals formed	bond dissociation enthalpy (kJ/mol)
N-H	[NH]CCNCC=O + [H]	418
N-H	NCC[N]CC=O + [H]	399
C-H	NC[CH]NCC=O + [H]	385
C-H	N[CH]CNCC=O + [H]	379
C-H	NCCNC[C]=O + [H]	366
C-N	[NH2] + [CH2]CNCC=O	362
C-N	[CH2]CN + [NH]CC=O	351
C-C	[CH2]N + [CH2]NCC=O	316
C-N	[NH]CCN + [CH2]C=O	315
C-C	[CH2]NCCN + [CH]=O	314
C-H	NCCN[CH]C=O + [H]	305

### c1ccc(-c2cnn[nH]2)cc1

bond	radicals formed	bond dissociation enthalpy (kJ/mol)
C-C	[c]1ccccc1 + [c]1cnn[nH]1	531
C-H	[c]1nn[nH]c1-c1ccccc1 + [H]	500
C-H	[c]1ccc(-c2cnn[nH]2)cc1 + [H]	474
C-H	[c]1cccc(-c2cnn[nH]2)c1 + [H]	473
C-H	[c]1ccccc1-c1cnn[nH]1 + [H]	469
N-H	C1=C(c2ccccc2)[N]N=N1 + [H]	412

### CC(=O)NCNC(C)=O

bond	radicals formed	bond dissociation enthalpy (kJ/mol)
N-H	CC(=O)[N]CNC(C)=O + [H]	460
C-N	C[C]=O + CC(=O)NC[NH]	414
C-H	[CH2]C(=O)NCNC(C)=O + [H]	411
C-H	CC(=O)N[CH]NC(C)=O + [H]	410
C-N	CC([NH])=O + [CH2]NC(C)=O	392
C-C	[CH3] + CC(=O)NCN[C]=O	374

### O=C=CB(O)O

bond	radicals formed	bond dissociation enthalpy (kJ/mol)
B-O	O=C=C[B]O + [OH]	614
C-B	[CH]=C=O + O[B]O	494
O-H	[O]B(O)C=C=O + [H]	487
C-H	O=C=[C]B(O)O + [H]	433